# Computed bond strengths of C#CCCC(F)C1CO1 (isolated molecules, 298.15 K, from a machine-learned potential, ±0.5 kcal/mol)

bond	radicals formed	bond dissociation enthalpy (kcal/mol)
C-C	C#C[CH2] + [CH2]C(F)C1CO1	80.3
C-H	C#C[CH]CC(F)C1CO1 + hydrogen atom, [H]	89.7
C-C	C#CC[CH2] + F[CH]C1CO1	91.5
C-C	C#CCC[CH]F + [CH]1CO1	97.1
C-H	C#CCC[C](F)C1CO1 + hydrogen atom, [H]	97.4
C-H	C#CC[CH]C(F)C1CO1 + hydrogen atom, [H]	101.8
C-H	C#CCCC(F)[C]1CO1 + hydrogen atom, [H]	102.9
C-H	C#CCCC(F)C1[CH]O1 + hydrogen atom, [H]	104.0
C-F	C#CCC[CH]C1CO1 + fluorine atom, [F]	111.8
C-C	[C]#C + [CH2]CC(F)C1CO1	125.7
C-H	[C]#CCCC(F)C1CO1 + hydrogen atom, [H]	133.3